Computed effects of one substituent (isolated molecules, 298.15 K, from a machine-learned potential, ±3 kJ/mol)

Deprotonation enthalpy:

substituent: molecule, product, deprotonation enthalpy (kJ/mol)
cyanomethyl: N#CCCC(C#N)N=O, N#CCC[C-](C#N)N=O, 1298.8
difluoromethyl: N#CC(CC(F)F)N=O, N#C[C-](CC(F)F)N=O, 1305.4
formyl: N#CC(CC=O)N=O, N#C[C-](CC=O)N=O, 1308.5
chloro: N#CC(CCl)N=O, N#C[C-](CCl)N=O, 1309.8
4-chlorophenyl: N#CC(Cc1ccc(Cl)cc1)N=O, N#C[C-](Cc1ccc(Cl)cc1)N=O, 1318.4
H: CC(C#N)N=O, C[C-](C#N)N=O, 1348.3

substituent: molecule, product, deprotonation enthalpy (kJ/mol)
nitro: CCCC(=O)Nc1cccc([N+](=O)[O-])c1, CC[CH-]C(=O)Nc1cccc([N+](=O)[O-])c1, 1494.9
carbamoyl: CCCC(=O)Nc1cccc(C(N)=O)c1, CC[CH-]C(=O)Nc1cccc(C(N)=O)c1, 1506.5
chloro: CCCC(=O)Nc1cccc(Cl)c1, CC[CH-]C(=O)Nc1cccc(Cl)c1, 1514.9
methylthio: CCCC(=O)Nc1cccc(SC)c1, CC[CH-]C(=O)Nc1cccc(SC)c1, 1521.6
cyclopropyl: CCCC(=O)Nc1cccc(C2CC2)c1, CC[CH-]C(=O)Nc1cccc(C2CC2)c1, 1530.5
tert-butyl: CCCC(=O)Nc1cccc(C(C)(C)C)c1, CC[CH-]C(=O)Nc1cccc(C(C)(C)C)c1, 1531.8
isopropyl: CCCC(=O)Nc1cccc(C(C)C)c1, CC[CH-]C(=O)Nc1cccc(C(C)C)c1, 1534.5
dimethylamino: CCCC(=O)Nc1cccc(N(C)C)c1, CC[CH-]C(=O)Nc1cccc(N(C)C)c1, 1536.1

Hydrolysis of the C(=O)-O bond with O:

substituent: molecule, product, reaction enthalpy (kJ/mol)
bromo: NC(=O)COC(=O)c1cccc(Br)c1, NC(=O)CO + O=C(O)c1cccc(Br)c1, 5.3
chloro: NC(=O)COC(=O)c1cccc(Cl)c1, NC(=O)CO + O=C(O)c1cccc(Cl)c1, 5.4
methylthio: CSc1cccc(C(=O)OCC(N)=O)c1, CSc1cccc(C(=O)O)c1 + NC(=O)CO, 5.5
mercapto: NC(=O)COC(=O)c1cccc(S)c1, NC(=O)CO + O=C(O)c1cccc(S)c1, 6.0
carbamoyl: NC(=O)COC(=O)c1cccc(C(N)=O)c1, NC(=O)CO + NC(=O)c1cccc(C(=O)O)c1, 6.5
acetyl: CC(=O)c1cccc(C(=O)OCC(N)=O)c1, CC(=O)c1cccc(C(=O)O)c1 + NC(=O)CO, 6.5
dimethylamino: CN(C)c1cccc(C(=O)OCC(N)=O)c1, CN(C)c1cccc(C(=O)O)c1 + NC(=O)CO, 7.5
carboxy: NC(=O)COC(=O)c1cccc(C(=O)O)c1, NC(=O)CO + O=C(O)c1cccc(C(=O)O)c1, 7.7